## Conformers, computed (gas phase, atoms numbered as in the SMILES, hydrogens last, machine-learned potential, ±0.1 kcal/mol)

### C[C@H]1C[C@@H]2CC[C@H](S(C)(=O)=O)[C@H](N)CC[C@@H]2O[C@@H]1C

| conformer | shape | relative energy (kcal/mol) |
| --- | --- | --- |
| 1 | C6-C7-S8-C9 63°; C7-C12-N13-H36 176°; C1 on C2 equatorial; C5 on C4 axial; C15 on C16 equatorial; C19 on C18 equatorial; hydrogen bond N13-H···O10 2.28 Å | 0.00 |
| 2 | C6-C7-S8-C9 170°; C7-C12-N13-H36 177°; C1 on C2 equatorial; C5 on C4 axial; C15 on C16 equatorial; C19 on C18 equatorial; hydrogen bond N13-H···O11 2.15 Å | 0.40 |
| 3 | C6-C7-S8-C9 164°; C7-C12-N13-H36 57°; C1 on C2 equatorial; C5 on C4 axial; C15 on C16 equatorial; C19 on C18 equatorial | 2.02 |
| 4 | C6-C7-S8-C9 53°; C7-C12-N13-H36 59°; C1 on C2 equatorial; C5 on C4 axial; C15 on C16 equatorial; C19 on C18 equatorial | 2.16 |
| 5 | C6-C7-S8-C9 78°; C7-C12-N13-H36 171°; C1 on C2 equatorial; C5 on C4 axial; C15 on C16 equatorial; C19 on C18 equatorial; hydrogen bond N13-H···O10 2.29 Å | 2.66 |

### C[C@H]1C[C@H]2CC[C@]2(NC(=O)[C@@H]2CCc3nc(O)ccc32)[C@H]1F

| conformer | shape | relative energy (kcal/mol) |
| --- | --- | --- |
| 1 | C6-C7-N8-C9 -69°; C7-N8-C9-O10 14°; N8-C9-C11-C12 126°; N15-C16-O17-H40 0° | 0.00 |
| 2 | C6-C7-N8-C9 -69°; C7-N8-C9-O10 16°; N8-C9-C11-C12 98°; N15-C16-O17-H40 1° | 1.21 |
| 3 | C6-C7-N8-C9 -67°; C7-N8-C9-O10 11°; N8-C9-C11-C12 -133°; N15-C16-O17-H40 0° | 2.18 |
| 4 | C6-C7-N8-C9 -68°; C7-N8-C9-O10 12°; N8-C9-C11-C12 -132°; N15-C16-O17-H40 -1° | 3.01 |
| 5 | C6-C7-N8-C9 -69°; C7-N8-C9-O10 10°; N8-C9-C11-C12 -65°; N15-C16-O17-H40 0° | 3.30 |

### C[C@H]1C[C@H]2CC[C@@]2(NC(=O)[C@@H]2CCc3nc(O)ccc32)[C@H]1F

| conformer | shape | relative energy (kcal/mol) |
| --- | --- | --- |
| 1 | C6-C7-N8-C9 -165°; C7-N8-C9-O10 2°; N8-C9-C11-C12 -150°; N15-C16-O17-H40 0° | 0.00 |
| 2 | C6-C7-N8-C9 60°; C7-N8-C9-O10 6°; N8-C9-C11-C12 -155°; N15-C16-O17-H40 0° | 0.71 |
| 3 | C6-C7-N8-C9 -164°; C7-N8-C9-O10 -3°; N8-C9-C11-C12 -44°; N15-C16-O17-H40 0° | 0.75 |
| 4 | C6-C7-N8-C9 -57°; C7-N8-C9-O10 -1°; N8-C9-C11-C12 90°; N15-C16-O17-H40 1° | 0.78 |
| 5 | C6-C7-N8-C9 -142°; C7-N8-C9-O10 -1°; N8-C9-C11-C12 -154°; N15-C16-O17-H40 0° | 1.00 |